A distorted molecule, computed positions (Å) and forces (eV/Å, ±0.009). Atoms in the order of the SMILES, hydrogens last

CC(=O)O/C=C\C=C\C(=O)O:

Energy above the relaxed shape: 5.886 eV

atom x y z Fx Fy Fz
C1 2.500 0.381 -2.769 -0.711 -4.177 2.075
C2 0.818 0.144 -2.887 20.860 -3.792 26.937
O3 0.389 0.390 -3.755 -16.238 6.230 -27.024
O4 0.459 0.158 -1.535 -2.810 -0.412 -1.522
C5 -0.950 0.206 -1.508 0.798 -1.885 5.216
C6 -1.499 -0.057 -0.212 -0.198 0.249 -3.837
C7 -0.732 -0.292 1.021 -4.575 1.924 0.547
C8 -1.344 -0.166 2.259 -5.341 -1.104 -5.545
C9 -0.697 -0.310 3.439 9.305 -1.555 0.241
O10 0.601 -0.422 3.491 -3.848 1.123 -0.074
O11 -1.376 -0.575 4.456 -2.379 0.192 4.756
H12 2.985 -0.574 -2.266 -0.839 1.580 -1.482
H13 2.826 1.104 -2.073 -0.581 1.186 0.950
H14 2.955 0.638 -3.680 0.216 -0.207 -1.447
H15 -1.413 0.157 -2.476 -0.550 0.415 0.140
H16 -2.603 -0.093 -0.345 0.797 -0.010 1.124
H17 0.272 -0.256 0.952 3.240 -0.185 -0.134
H18 -2.577 -0.321 2.260 3.385 0.883 0.120
H19 -0.792 -0.486 5.252 -0.531 -0.458 -1.041